**Geometry and vibrations, calculated (isolated molecules, Å, at the energy minimum)**

**O=C(O)c1cocc1-c1ccccc1, C11H8O3**

Frequencies (harmonic, cm-1): 41, 45, 89, 129, 184, 187, 290, 315, 365, 412, 448, 508, 567, 572, 621, 626, 664, 686, 706, 712, 766, 774, 811, 852, 856, 893, 932, 987, 1001, 1005, 1020, 1055, 1088, 1101, 1116, 1173, 1192, 1203, 1237, 1254, 1310, 1327, 1353, 1368, 1438, 1482, 1527, 1583, 1614, 1632, 1661, 1808, 3178, 3187, 3196, 3207, 3218, 3286, 3296, 3780
Zero-point energy: 104.3 kcal/mol
Entropy at 298.15 K (vibrations below 60 cm^-1 counted as 60): 439.0 J/(mol K)
Rotational constants (GHz): 1.235, 0.509, 0.382

22
C11H8O3
O 1.8810 -1.8405 -0.1723
C 1.2777 -2.1237 0.8305
O 1.6174 -3.1834 1.6022
C 0.1241 -1.4076 1.3790
C -0.5002 -1.7391 2.5427
O -1.4885 -0.8714 2.8199
C -1.4979 0.0456 1.8098
C -0.5345 -0.2166 0.8899
C -0.2849 0.5919 -0.3134
C -0.2948 1.9855 -0.2187
C -0.1093 2.7738 -1.3482
C 0.0930 2.1772 -2.5868
C 0.1047 0.7897 -2.6888
C -0.0825 0.0010 -1.5619
H 2.3788 -3.5881 1.1692
H -0.3360 -2.5333 3.2466
H -2.2546 0.8057 1.8694
H -0.4278 2.4494 0.7495
H -0.1122 3.8508 -1.2571
H 0.2458 2.7878 -3.4653
H 0.2643 0.3198 -3.6489
H -0.0638 -1.0746 -1.6474

**CCOC(C)(C)NS(=O)(=O)c1cnc(OC)s1, C9H16N2O4S2**

Frequencies (harmonic, cm-1): 29, 32, 40, 59, 89, 114, 125, 140, 165, 180, 202, 215, 238, 250, 257, 285, 292, 307, 321, 341, 358, 390, 420, 438, 450, 486, 518, 553, 558, 598, 615, 641, 657, 760, 777, 785, 830, 866, 906, 944, 949, 969, 1022, 1023, 1033, 1091, 1113, 1140, 1178, 1184, 1185, 1190, 1219, 1228, 1248, 1265, 1284, 1312, 1314, 1375, 1400, 1406, 1419, 1433, 1436, 1457, 1488, 1493, 1494, 1496, 1508, 1508, 1510, 1516, 1534, 1536, 1574, 3022, 3049, 3052, 3057, 3066, 3066, 3129, 3134, 3135, 3141, 3149, 3151, 3155, 3187, 3243, 3552
Zero-point energy: 164.5 kcal/mol
Entropy at 298.15 K (vibrations below 60 cm^-1 counted as 60): 582.3 J/(mol K)
Rotational constants (GHz): 0.565, 0.261, 0.215

33
C9H16N2O4S2
C -1.8914 -0.6107 -3.5463
C -0.9393 -0.1505 -2.4696
O -1.2877 1.1905 -2.1374
C -0.7688 1.6897 -0.9257
C -1.1292 3.1625 -0.9134
C 0.7312 1.4819 -0.8019
N -1.4914 0.9540 0.1407
S -1.1292 0.9935 1.7299
O -2.3376 0.6160 2.3874
O -0.4372 2.1887 2.0942
C 0.0337 -0.2850 1.9071
C 1.2785 -0.1613 2.4394
N 2.0156 -1.3189 2.5168
C 1.3159 -2.3042 2.0429
O 1.7121 -3.5662 1.9647
C 3.0333 -3.8100 2.4701
S -0.2771 -1.9278 1.4668
H -1.8323 0.0447 -4.4129
H -1.6419 -1.6236 -3.8589
H -2.9153 -0.6025 -3.1775
H 0.0925 -0.1869 -2.8275
H -1.0173 -0.7852 -1.5839
H -2.2019 3.2745 -1.0637
H -0.8500 3.6053 0.0394
H -0.6108 3.6735 -1.7222
H 1.1104 1.9917 0.0805
H 1.2052 1.9090 -1.6839
H 0.9897 0.4274 -0.7341
H -2.4966 0.9977 0.0269
H 1.6934 0.7708 2.7874
H 3.0942 -3.5131 3.5136
H 3.7626 -3.2485 1.8923
H 3.1868 -4.8766 2.3591